Calculated heats of reaction (isolated molecules, 298.15 K, ±0.6 kcal/mol)

reaction,ΔH (kcal/mol),ΔG (kcal/mol)
CCNCOC + chlorine (ClCl) = COCNCCCl + hydrogen chloride (Cl),-28.1,-28.1
CCNCOC + methane (C) = ethane (CC) + CNCOC,4.5,3.7
CCNCOC + chlorine (ClCl) = CCNC(Cl)OC + hydrogen chloride (Cl),-35.9,-35.5
CCNC[N+](=O)[O-] + methane (C) = ethane (CC) + CNC[N+](=O)[O-],4.6,3.8
CCNC[N+](=O)[O-] + 3 hydrogen ([H][H]) = CCNCN + 2 water (O),-100.9,-97.4
CCNC[N+](=O)[O-] + chlorine (ClCl) = CCNC(Cl)[N+](=O)[O-] + hydrogen chloride (Cl),-25.9,-25.4
CCNC[N+](=O)[O-] + chlorine (ClCl) = O=[N+]([O-])CNCCCl + hydrogen chloride (Cl),-28.0,-27.2
CCNCc1ccccc1 + nitric acid (O[N+](=O)[O-]) = CCNCc1ccccc1[N+](=O)[O-] + water (O),-28.9,-27.3
CCNCc1ccccc1 + chlorine (ClCl) = CC(Cl)NCc1ccccc1 + hydrogen chloride (Cl),-37.6,-36.5
CCNCc1ccccc1 + chlorine (ClCl) = CCNCc1cccc(Cl)c1 + hydrogen chloride (Cl),-30.0,-29.3
CCNCc1ccccc1 + methane (C) = ethane (CC) + CNCc1ccccc1,4.5,3.8
CCNCc1ccccc1 + methane (C) = CCNC + toluene (Cc1ccccc1),4.2,1.4
CCNCc1ccccc1 + chlorine (ClCl) = CCNCc1ccccc1Cl + hydrogen chloride (Cl),-29.5,-28.5
CCNCc1ccccc1 + chlorine (ClCl) = CCNC(Cl)c1ccccc1 + hydrogen chloride (Cl),-34.7,-33.9
CCNCc1ccccc1 + nitric acid (O[N+](=O)[O-]) = CCNCc1cccc([N+](=O)[O-])c1 + water (O),-31.3,-29.7
CN(C)CNCBr + chlorine (ClCl) = CN(CCl)CNCBr + hydrogen chloride (Cl),-34.7,-33.9
CN(C)CNCBr + chlorine (ClCl) = CN(C)CNC(Cl)Br + hydrogen chloride (Cl),-26.6,-25.8
CN(C)CNCBr + ammonia (N) = CN(C)CNCN + hydrogen bromide (Br),7.1,8.3
CN(C)CNCBr + hydrogen chloride (Cl) = CN(C)CNCCl + hydrogen bromide (Br),2.2,2.4
CN(C)CNCC(=O)O = CNCN(C)C + carbon dioxide (O=C=O),-4.2,-15.7
CN(C)CNCC(=O)O + chlorine (ClCl) = CN(C)CNC(Cl)C(=O)O + hydrogen chloride (Cl),-30.0,-30.3
CN(C)CNCC(=O)O + methane (C) = CCNCN(C)C + formic acid (O=CO),10.4,7.5
CN(C)CNCC(=O)O + chlorine (ClCl) = CN(C)C(Cl)NCC(=O)O + hydrogen chloride (Cl),-35.7,-35.8
CN(C)CNCC(=O)O + methane (C) = acetic acid (CC(=O)O) + CNCN(C)C,4.9,1.3
CN(C)CNCC(=O)O + methylamine (CN) = CNC(=O)CNCN(C)C + water (O),-6.6,-6.8
CN(C)CNCC(=O)O + methanol (CO) = COC(=O)CNCN(C)C + water (O),-4.7,-3.6
CN(C)CNCC(C)(C)C + methane (C) = ethane (CC) + CC(C)CNCN(C)C,5.8,4.3
CN(C)CNCC(C)(C)C + methane (C) = isobutane (CC(C)C) + CCNCN(C)C,5.2,3.0
CN(C)CNCC(C)(C)C + chlorine (ClCl) = CN(C)CNC(Cl)C(C)(C)C + hydrogen chloride (Cl),-36.6,-35.8